Computed positions (Å) and forces (kJ/mol/Å, ±0.9), distorted molecules. Atoms in the order of the SMILES, hydrogens last

# O=C(O)/C=C/C=N/CC(=O)O

Energy above the relaxed shape: 142.8 kJ/mol

Positions:
O1 -2.161 -3.031 1.238
C2 -2.333 -2.667 0.108
O3 -3.176 -3.164 -0.767
C4 -1.520 -1.597 -0.554
C5 -0.558 -0.939 0.151
C6 0.253 0.163 -0.447
N7 1.166 0.778 0.325
C8 1.829 1.674 -0.371
C9 2.159 2.908 0.500
O10 2.558 4.010 0.182
O11 1.880 2.635 1.885
H12 -3.707 -3.806 -0.314
H13 -1.742 -1.293 -1.531
H14 -0.384 -1.160 1.107
H15 0.052 0.374 -1.440
H16 2.903 1.369 -0.626
H17 1.497 2.202 -1.389
H18 1.491 1.755 1.883

Forces:
O1 -42.2 -23.6 25.1
C2 184.2 116.9 -19.9
O3 -70.8 -8.0 -77.9
C4 101.4 51.8 207.2
C5 -74.8 126.7 -427.1
C6 75.8 -124.5 485.1
N7 -512.1 -491.3 -150.2
C8 506.5 624.8 -370.7
C9 -43.0 126.6 260.6
O10 -52.5 -214.4 1.3
O11 72.4 98.1 -227.6
H12 -54.4 -75.2 35.2
H13 -35.3 9.4 -129.9
H14 68.2 -94.2 356.4
H15 2.7 80.3 -188.8
H16 -114.2 -14.8 26.6
H17 -7.5 -155.6 179.1
H18 -4.8 -32.9 15.5

# C=CO[C@H](/C=C/CC)OC(F)(F)F

Energy above the relaxed shape: 56.3 kJ/mol

Positions:
C1 -1.548 -1.921 2.769
C2 -1.666 -0.602 2.644
O3 -1.251 0.189 1.607
C4 -0.549 -0.411 0.573
C5 0.119 0.659 -0.214
C6 1.428 0.638 -0.451
C7 2.194 1.661 -1.230
C8 1.435 2.894 -1.838
O9 -1.550 -1.098 -0.223
C10 -1.142 -2.121 -0.980
F11 -0.489 -3.060 -0.274
F12 -2.206 -2.684 -1.523
F13 -0.316 -1.756 -1.965
H14 -1.126 -2.564 2.015
H15 -1.914 -2.373 3.676
H16 -2.123 0.013 3.403
H17 0.161 -1.148 0.953
H18 -0.528 1.447 -0.574
H19 2.009 -0.192 -0.057
H20 2.700 1.149 -2.053
H21 2.994 2.047 -0.593
H22 0.882 3.363 -0.963
H23 0.579 2.449 -2.439
H24 1.983 3.505 -2.328

Forces:
C1 0.0 1.6 -1.4
C2 1.0 0.1 -1.0
O3 -0.2 -0.5 2.4
C4 -1.7 1.8 0.6
C5 -0.9 -3.9 1.1
C6 -22.4 33.1 -15.4
C7 40.0 95.1 -66.3
C8 -573.7 -576.8 473.8
O9 0.9 -0.9 -0.7
C10 2.8 0.5 -0.1
F11 -0.9 0.1 -0.4
F12 -0.6 -0.5 -0.5
F13 -1.6 0.4 1.6
H14 0.1 -0.4 -0.3
H15 -0.3 -0.9 1.1
H16 -0.2 0.5 0.4
H17 0.0 0.1 -1.0
H18 -1.5 3.1 -2.1
H19 3.5 5.5 -4.0
H20 6.6 -9.8 5.6
H21 6.0 -10.4 3.7
H22 81.5 -0.7 -107.2
H23 108.9 79.0 20.5
H24 352.9 384.1 -310.1

# C[C@H]1C(=O)N[C@H]1F

Energy above the relaxed shape: 383.4 kJ/mol

Positions:
C1 -0.190 1.439 0.980
C2 0.284 0.423 -0.177
C3 1.107 -0.710 -0.018
O4 2.231 -0.890 0.662
N5 0.041 -1.506 -0.499
C6 -0.695 -0.517 -1.053
F7 -1.775 -0.470 -0.121
H8 0.682 1.749 1.390
H9 -0.959 2.081 0.515
H10 -0.600 0.697 1.672
H11 0.781 1.005 -0.880
H12 0.231 -2.783 -0.634
H13 -0.962 -0.512 -2.055

Forces:
C1 -243.4 -453.9 -256.0
C2 -111.7 441.4 -227.9
C3 401.1 -339.7 535.5
O4 -527.5 29.6 -379.7
N5 625.6 -841.8 -7.1
C6 -103.2 197.0 589.3
F7 -226.3 11.3 -161.0
H8 228.8 187.9 98.1
H9 78.3 3.3 74.9
H10 -55.0 76.2 30.3
H11 115.0 165.6 -136.2
H12 -115.1 489.9 -5.3
H13 -66.6 33.2 -154.7

# C=C[C@H](N)C(=O)NCC(F)(F)F

Energy above the relaxed shape: 210.0 kJ/mol

Positions:
C1 -1.210 -1.677 -2.670
C2 -0.134 -1.046 -2.208
C3 0.429 -1.217 -0.821
N4 -0.406 -1.929 0.137
C5 0.855 0.154 -0.283
O6 1.415 0.971 -0.990
N7 0.596 0.346 1.033
C8 0.748 1.397 1.891
C9 -0.299 2.379 2.023
F10 0.036 3.511 2.649
F11 -1.120 1.698 2.837
F12 -1.000 2.702 0.937
H13 -1.770 -2.381 -2.071
H14 -1.559 -1.503 -3.677
H15 0.408 -0.348 -2.831
H16 1.371 -1.766 -0.905
H17 -1.378 -1.677 0.004
H18 -0.340 -2.927 -0.006
H19 0.151 -0.417 1.519
H20 1.470 1.396 2.620
H21 1.553 2.160 1.015

Forces:
C1 2.8 2.1 -0.6
C2 -0.1 3.8 -0.4
C3 -3.3 -8.1 15.8
N4 0.5 -6.8 -6.5
C5 36.4 74.0 -24.9
O6 -10.3 -9.6 17.2
N7 -178.6 -284.7 132.3
C8 540.4 544.9 -681.6
C9 -170.4 -8.2 110.3
F10 24.4 -35.4 -29.7
F11 -208.6 29.9 101.6
F12 50.3 -16.7 5.6
H13 -1.3 -1.3 1.6
H14 0.2 -0.4 0.1
H15 -0.4 0.0 -1.3
H16 0.1 0.3 0.0
H17 -0.5 1.0 0.7
H18 0.6 1.0 -1.3
H19 -9.9 -67.9 -75.4
H20 93.9 -65.6 224.3
H21 -166.5 -152.3 212.2

# C=C(/C=C/[SiH3])P(C)C

Energy above the relaxed shape: 184.2 kJ/mol

Positions:
C1 1.576 -0.881 -1.340
C2 0.570 -0.261 -0.698
C3 -0.744 -0.917 -0.653
C4 -1.895 -0.368 -0.225
Si5 -3.569 -0.890 -0.074
P6 0.714 1.400 0.053
C7 2.512 1.715 -0.098
C8 0.658 0.924 1.832
H9 2.563 -0.453 -1.428
H10 1.413 -1.844 -1.809
H11 -0.751 -1.942 -1.019
H12 -1.873 0.666 0.113
H13 -4.051 -1.400 1.132
H14 -4.500 -0.619 -1.076
H15 -3.247 -2.653 -0.762
H16 3.114 0.895 0.295
H17 2.779 1.896 -1.138
H18 2.736 2.621 0.466
H19 -0.330 0.545 2.083
H20 0.847 1.811 2.436
H21 1.402 0.162 2.066

Forces:
C1 -4.5 -4.1 -0.5
C2 -9.2 9.5 7.1
C3 -23.1 -28.0 -8.7
C4 110.5 189.4 44.9
Si5 98.5 -561.7 -213.3
P6 0.4 2.2 1.1
C7 0.7 -0.4 -1.2
C8 0.0 0.8 -2.0
H9 -1.1 0.2 0.5
H10 -0.3 0.1 0.1
H11 -12.5 0.3 3.2
H12 78.3 36.2 -3.1
H13 -65.1 23.0 164.6
H14 -117.9 111.2 -84.7
H15 -54.5 221.8 89.5
H16 0.1 1.2 0.2
H17 -0.6 0.0 1.5
H18 -0.1 -1.2 -0.5
H19 -0.2 -1.0 0.8
H20 0.7 0.1 0.6
H21 -0.3 0.2 0.0

# O=CC/C=C\c1cccs1

Energy above the relaxed shape: 27.6 kJ/mol

Positions:
O1 2.376 1.235 -1.197
C2 1.360 1.334 -1.853
C3 0.329 0.252 -2.021
C4 -1.025 0.686 -1.500
C5 -1.465 0.484 -0.249
C6 -0.837 -0.233 0.826
C7 0.494 -0.394 1.115
C8 0.697 -1.126 2.315
C9 -0.431 -1.508 2.857
S10 -1.815 -0.974 2.044
H11 1.131 2.301 -2.436
H12 0.717 -0.619 -1.485
H13 0.241 0.030 -3.058
H14 -1.608 1.242 -2.238
H15 -2.476 0.779 -0.084
H16 1.319 0.024 0.514
H17 1.684 -1.363 2.739
H18 -0.592 -2.103 3.802

Forces:
O1 -61.4 3.3 -27.4
C2 23.0 110.7 -65.7
C3 10.2 -10.3 135.8
C4 86.1 16.2 -49.1
C5 -41.4 -9.7 -85.0
C6 33.2 11.9 12.1
C7 76.0 33.4 -41.6
C8 304.1 47.5 -95.2
C9 -255.4 -194.3 331.3
S10 -21.5 16.0 -45.9
H11 28.9 -90.0 70.1
H12 -22.5 -0.2 -15.5
H13 -0.3 -17.5 -90.9
H14 -15.5 -18.3 51.7
H15 -56.6 30.4 29.0
H16 -61.0 -22.8 42.0
H17 -60.4 17.1 -33.6
H18 34.2 76.8 -122.3

# COC(=O)C[C@](O)(C=O)OC

Energy above the relaxed shape: 395.3 kJ/mol

Positions:
C1 -2.465 -2.842 0.538
O2 -1.948 -1.949 -0.335
C3 -1.238 -0.898 0.305
O4 -1.002 -0.836 1.548
C5 -0.766 0.202 -0.632
C6 0.612 0.794 -0.233
O7 1.592 -0.276 -0.531
C8 0.731 0.914 1.212
O9 1.833 0.773 1.931
O10 0.769 1.836 -0.891
C11 2.136 2.273 -1.107
H12 -2.918 -2.570 1.330
H13 -2.914 -3.608 -0.221
H14 -1.482 -3.397 1.002
H15 -0.768 -0.164 -1.649
H16 -1.550 1.012 -0.453
H17 2.127 -0.253 0.303
H18 -0.107 1.772 1.725
H19 2.462 2.453 0.001
H20 2.054 3.199 -1.659
H21 2.734 1.608 -1.431

Forces:
C1 539.0 -740.2 -463.4
O2 190.2 516.6 24.0
C3 52.0 -65.9 209.8
O4 -111.5 -75.6 -395.1
C5 -138.8 29.2 134.9
C6 -82.8 -869.2 87.3
O7 -15.7 92.6 76.1
C8 245.9 469.3 726.9
O9 -485.1 -22.1 -372.3
O10 130.6 534.1 -423.4
C11 -394.6 504.5 586.7
H12 -382.4 241.1 471.1
H13 7.7 113.4 213.3
H14 -222.3 69.5 -80.8
H15 8.5 28.1 -22.0
H16 90.8 -79.4 -64.3
H17 -10.1 -38.7 -92.7
H18 192.3 -263.4 -132.1
H19 13.4 35.0 -194.1
H20 18.5 -10.4 -3.5
H21 354.7 -468.7 -286.5

# O=C1C=CC=C[C@H]1CCO

Energy above the relaxed shape: 36.5 kJ/mol

Positions:
O1 0.271 1.787 1.183
C2 -0.264 1.140 0.291
C3 -0.765 1.786 -0.922
C4 -1.536 1.099 -1.791
C5 -1.808 -0.252 -1.515
C6 -1.367 -0.978 -0.547
C7 -0.403 -0.363 0.414
C8 0.975 -1.050 0.236
C9 2.066 -0.492 1.144
O10 1.644 -0.364 2.486
H11 -0.537 2.833 -1.054
H12 -1.934 1.601 -2.663
H13 -2.539 -0.780 -2.289
H14 -1.604 -2.025 -0.405
H15 -0.717 -0.565 1.440
H16 1.292 -0.966 -0.807
H17 0.828 -2.110 0.450
H18 2.417 0.469 0.763
H19 2.912 -1.178 1.138
H20 1.139 0.458 2.517

Forces:
O1 0.2 3.3 0.1
C2 -1.2 -5.2 -0.3
C3 7.8 38.6 -7.9
C4 87.1 149.4 51.6
C5 -406.3 -190.6 -478.7
C6 152.7 -82.1 250.8
C7 16.6 -18.3 29.3
C8 -1.9 1.5 3.4
C9 3.3 -0.2 0.3
O10 -0.2 0.9 0.6
H11 2.9 4.3 3.9
H12 -5.6 -20.6 1.8
H13 149.2 109.3 157.2
H14 -8.3 8.6 -15.2
H15 3.4 2.3 3.7
H16 0.2 -0.5 0.5
H17 0.0 0.9 -0.8
H18 -0.3 0.1 -0.3
H19 0.6 -0.3 -0.3
H20 0.2 -1.4 0.4